Calculated bonds broken and formed (gas phase, 298.15 K, bond dissociation enthalpies in kJ/mol, from a machine-learned potential, ±2 kJ/mol):

CC(CCCO)C(=O)O + CCl → CC(O)CCC(C)C(=O)O + Cl; broken C-H in CC(CCCO)C(=O)O 398.6, C-Cl in CCl 349.7; formed C-C in CC(O)CCC(C)C(=O)O 365.9, H-Cl in Cl 431.1; ΔH 748.3 - 797.0 = -48.7 kJ/mol

ON=CC(O)OB(O)c1cncs1 + Cl → ON=CC(O)Cl + OB(O)c1cncs1; broken C-O in ON=CC(O)OB(O)c1cncs1 331.2, Cl-H in Cl 431.1; formed C-Cl in ON=CC(O)Cl 270.8, O-H in OB(O)c1cncs1 486.3; ΔH 762.3 - 757.1 = 5.2 kJ/mol